**Conformers of COC(=O)[C@@H]1CC[C@@H]([N+](=O)[O-])CC1, calculated (gas phase, atoms numbered as in the SMILES, hydrogens last, machine-learned potential, ±0.1 kcal/mol)**

conformer: shape, ΔE (kcal/mol)
1: C1-O2-C3-O4 -1°; O2-C3-C5-C6 -75°; C7-C8-N9-O10 63°; C3 on C5 equatorial; N9 on C8 equatorial, 0.00
2: C1-O2-C3-O4 1°; O2-C3-C5-C6 -151°; C7-C8-N9-O10 83°, 4.81
3: C1-O2-C3-O4 -1°; O2-C3-C5-C6 -91°; C7-C8-N9-O10 -128°, 4.88
4: C1-O2-C3-O4 1°; O2-C3-C5-C6 -163°; C7-C8-N9-O10 -105°, 5.29